Geometry, computed (isolated molecules, Å, at the energy minimum):

24
C10H9NO4
C 0.810 0.870 -3.067
O 2.396 0.289 -5.181
C 0.037 1.115 -1.942
C 0.215 0.380 -0.764
H -3.608 0.252 4.095
C -0.754 -0.088 1.466
C -2.644 0.065 4.561
H 1.385 -1.175 0.167
H -2.252 1.020 4.904
H 0.678 1.429 -3.979
H 2.753 -1.626 -1.841
C 1.773 -0.123 -3.003
C -0.642 0.681 0.383
O 3.438 -1.273 -4.101
O -1.595 0.311 2.478
H -2.753 -0.617 5.396
C 1.207 -0.609 -0.736
O -1.117 -1.562 3.650
C -1.705 -0.523 3.556
C 1.985 -0.869 -1.851
N 2.598 -0.389 -4.184
H -1.239 1.582 0.330
H -0.722 1.884 -1.975
H -0.246 -1.024 1.639
SMILES: CC(=O)O/C=C/c1ccc([N+](=O)[O-])cc1

24
C10H9NO4
C -1.796 2.408 0.297
H 2.364 -1.757 -2.825
N -2.363 3.723 -0.018
O 2.626 -3.672 -0.394
H -0.426 2.485 -1.338
C -1.749 0.463 1.666
H 0.541 0.264 -0.825
H 3.837 -2.681 -2.433
C -0.781 1.905 -0.502
H 3.569 -1.056 -1.754
H -2.126 -0.101 2.508
H 1.022 -3.120 1.086
C -0.721 -0.084 0.884
O -3.279 4.128 0.681
C -0.246 0.660 -0.206
C -2.293 1.705 1.383
C 3.095 -1.989 -2.053
H -0.687 -1.855 2.124
O 1.452 -1.736 -0.393
C 0.743 -2.150 0.707
C 2.406 -2.598 -0.875
H -3.085 2.128 1.979
C -0.216 -1.403 1.262
O -1.885 4.334 -0.963
SMILES: CC(=O)O/C=C\c1ccc([N+](=O)[O-])cc1

19
C8H8O3
H -2.781 -0.275 -3.502
C 0.685 0.694 1.522
H 3.778 0.306 2.149
O -0.039 -1.565 -2.850
C 2.749 0.600 2.243
H 2.456 1.678 4.104
C 2.058 1.278 3.189
C -0.221 -0.242 -0.547
H -1.363 0.805 0.859
C -0.385 0.431 0.593
H -0.136 1.803 3.203
C 0.708 1.342 2.720
H -2.211 -1.817 -4.190
O -1.315 -0.443 -1.360
O 1.932 0.235 1.218
C -1.107 -1.135 -2.516
H 0.711 -0.654 -0.901
C -2.390 -1.264 -3.275
H -3.128 -1.778 -2.662
SMILES: CC(=O)O/C=C/c1ccco1

19
C8H8O3
H 1.578 -1.183 -2.050
C 0.033 0.258 -1.641
C 1.221 -1.192 -0.017
O 1.625 -2.025 2.479
H -1.112 -0.687 3.073
H 1.946 -1.948 0.234
O -0.018 0.519 -2.983
C -0.961 1.478 -3.166
C 0.991 -0.749 -1.255
H 0.166 -0.934 4.290
C 0.796 -1.182 2.282
H -2.282 2.576 -1.838
C -1.513 1.838 -1.982
H -1.040 1.050 0.076
C -0.868 1.046 -0.984
H 0.116 0.550 3.305
C -0.064 -0.524 3.313
O 0.506 -0.682 1.044
H -1.120 1.792 -4.180
SMILES: CC(=O)O/C=C\c1ccco1

21
C9H9NO2
H 3.725 2.665 -1.204
C -0.022 -2.339 1.491
H 3.136 1.912 0.299
O 1.283 3.138 -1.858
H -3.142 -3.198 1.563
C 1.654 2.217 -1.190
O 0.810 1.266 -0.676
C -1.264 -0.687 0.268
C -0.042 -1.164 0.752
C -1.438 0.527 -0.529
H 3.339 0.926 -1.141
N -1.102 -3.068 1.784
H 0.919 -2.718 1.869
H -0.777 2.270 -1.552
C -0.527 1.404 -0.960
C -2.397 -1.445 0.576
H -3.374 -1.131 0.234
C -2.268 -2.607 1.323
H 0.877 -0.638 0.560
H -2.454 0.754 -0.823
C 3.062 1.916 -0.786
SMILES: CC(=O)O/C=C\c1ccncc1

21
C7H11F3
H 1.099 -2.351 -0.269
F 0.665 3.046 2.234
H -0.083 -0.825 -2.645
C 1.263 -1.273 -0.303
C 0.211 1.894 1.721
H 0.375 1.220 -1.674
H -1.261 -1.962 0.614
F 0.932 0.913 2.285
H 1.938 -1.058 -1.132
C -1.016 -0.900 0.670
H -1.945 -0.334 0.607
F -1.048 1.751 2.156
H -0.906 -2.102 -1.745
H 1.745 -0.964 0.622
C 0.325 1.930 0.230
C 0.204 0.926 -0.643
H -1.683 -0.531 -1.953
H -0.566 -0.718 1.640
C -0.727 -1.028 -1.788
C -0.078 -0.551 -0.485
H 0.556 2.918 -0.140
SMILES: CC(C)(C)/C=C\C(F)(F)F